# Computed conformers of C/N=C(/CCC(=O)O)c1ccc(F)cc1 (isolated molecules, atoms numbered as in the SMILES, hydrogens last, ±0.1 kcal/mol)

conformer: shape | energy above the lowest (kcal/mol)
- 1: N2-C3-C4-C5 27°; C3-C4-C5-C6 67°; C4-C5-C6-O7 11°; C5-C6-O8-H23 -179°; N2-C3-C9-C10 -119° | 0.00
- 2: N2-C3-C4-C5 5°; C3-C4-C5-C6 66°; C4-C5-C6-O7 21°; C5-C6-O8-H23 -178°; N2-C3-C9-C10 107° | 0.54
- 3: N2-C3-C4-C5 10°; C3-C4-C5-C6 -79°; C4-C5-C6-O7 -110°; C5-C6-O8-H23 -6°; N2-C3-C9-C10 -61°; hydrogen bond O8-H···N2 1.77 Å | 0.64
- 4: N2-C3-C4-C5 11°; C3-C4-C5-C6 61°; C4-C5-C6-O7 -154°; C5-C6-O8-H23 178°; N2-C3-C9-C10 -118° | 1.72
- 5: N2-C3-C4-C5 109°; C3-C4-C5-C6 -59°; C4-C5-C6-O7 96°; C5-C6-O8-H23 176°; N2-C3-C9-C10 113° | 1.90